# Computed electron affinities of radicals (gas phase, 298.15 K, ±0.6 kcal/mol)

| radical | anion | electron affinity (kcal/mol) |
| --- | --- | --- |
| CC(C)c1cccc([N]C(=O)CS(C)(=O)=O)c1 | CC(C)c1cccc([N-]C(=O)CS(C)(=O)=O)c1 | 74.1 |
| CC(C)c1cccc(NC(=O)[CH]S(C)(=O)=O)c1 | CC(C)c1cccc(NC(=O)[CH-]S(C)(=O)=O)c1 | 75.7 |
| [CH2]S(=O)(=O)CC(=O)Nc1cccc(C(C)C)c1 | [CH2-]S(=O)(=O)CC(=O)Nc1cccc(C(C)C)c1 | 65.1 |